Electron affinities of radicals (calculated, gas phase, 298.15 K, machine-learned potential, ±1.9 kJ/mol):

{"radical": "COC1(C)CSC[N]1", "anion": "COC1(C)CSC[N-]1", "electron_affinity_kj_per_mol": 178.0}
{"radical": "C=COC([S])C=C", "anion": "C=COC([S-])C=C", "electron_affinity_kj_per_mol": 247.4}